Geometry (computed, isolated molecules, Å, at the energy minimum)

18
C5H9NO3
H 0.183 2.276 -2.179
C 0.039 -0.166 -0.919
H -0.271 -1.755 2.337
O 0.656 -1.460 2.430
O 2.054 -0.486 0.992
H 0.230 -2.205 -0.315
H 1.499 2.319 -1.016
H 1.014 -0.205 -1.403
N -1.361 -1.453 0.770
H -0.715 -0.328 -1.695
C 0.414 2.366 -1.118
H -1.974 -2.003 0.188
H 0.050 3.310 -0.727
H -1.791 -0.553 0.947
C 0.996 -1.007 1.225
C -0.059 -1.256 0.142
C -0.175 1.221 -0.348
O -0.790 1.385 0.687

Structure: CC(=O)C[C@H](N)C(=O)O

24
C11H10FNO
C -1.252 0.055 3.095
C -0.943 0.382 1.832
C 0.683 0.107 -0.896
C -0.425 1.058 -1.165
H -0.485 -0.076 3.843
H -2.527 1.791 -2.112
F 3.802 -2.489 -0.378
C 3.055 -0.347 -0.964
H -2.976 0.560 1.157
H 2.160 1.535 -1.490
H -0.572 -1.530 -0.297
C 1.992 0.523 -1.149
C 1.494 -2.093 -0.316
C 0.441 -1.204 -0.483
H 1.333 -3.115 -0.006
H 4.076 -0.045 -1.138
N -2.804 1.174 -1.364
H -3.657 1.470 -0.920
H 0.098 0.519 1.571
C -1.947 0.594 0.811
C -1.756 0.909 -0.491
O -0.290 1.946 -1.991
H -2.281 -0.085 3.403
C 2.780 -1.641 -0.552

Structure: C=C/C=C(/N)C(=O)c1ccc(F)cc1

24
C11H10FNO
C 0.766 -1.119 0.091
C -1.563 -0.282 -0.679
H -3.490 -0.185 -1.322
H -2.754 -1.692 -1.422
H 0.737 -2.780 1.439
C -2.139 3.278 0.156
C 3.388 -0.783 0.870
H 3.107 -2.447 2.181
F 4.662 -0.616 1.254
C 2.865 0.068 -0.086
C 2.650 -1.806 1.442
C 1.540 -0.102 -0.469
H -1.331 3.471 0.849
H -0.509 1.155 0.420
N -2.631 -0.690 -1.455
C 1.337 -1.978 1.033
H 1.116 0.545 -1.223
C -2.277 2.078 -0.428
C -1.374 0.972 -0.201
C -0.630 -1.394 -0.343
H 3.487 0.838 -0.517
O -1.032 -2.545 -0.424
H -3.097 1.931 -1.121
H -2.829 4.083 -0.046

Structure: C=C/C=C(\N)C(=O)c1ccc(F)cc1

26
C11H13FO
H -1.015 -0.138 -2.391
C -0.942 -0.841 -1.560
H -0.098 2.951 1.012
C 0.288 -1.699 -1.812
H 0.216 -2.166 -2.795
C -1.166 -0.042 2.149
C 2.666 -1.199 -2.648
H 2.551 -1.985 -3.384
H -1.551 -1.761 0.927
H -1.815 -1.494 -1.601
F 0.338 -2.722 -0.868
C -1.238 -0.725 0.942
C -0.419 1.918 1.001
H -1.715 2.396 3.772
H 3.679 -0.951 -2.361
C -0.721 2.037 3.502
C 1.573 -0.931 -1.720
H -0.215 1.740 -1.127
C -0.490 1.235 -0.209
O 1.803 -0.069 -2.836
H -1.431 -0.551 3.067
H 1.794 -0.497 -0.752
C -0.759 1.292 2.198
H -0.373 1.395 4.310
C -0.901 -0.095 -0.256
H -0.060 2.900 3.442

Structure: Cc1ccc(C[C@H](F)[C@H]2CO2)cc1

14
C5H6O2S
O -2.432 -0.543 0.042
O -1.927 -1.787 0.576
H 2.986 -0.157 0.562
C -0.193 0.307 -0.373
H -2.019 0.712 -1.434
C -1.502 -0.116 -0.949
C 0.956 -0.431 -0.283
C 1.626 1.501 0.800
H -1.349 -0.919 -1.670
S 0.007 1.844 0.372
H -1.407 -1.468 1.324
C 2.004 0.254 0.390
H 1.037 -1.430 -0.685
H 2.213 2.233 1.329

Structure: OOCc1cccs1

39
C14H21NO2S
H -1.990 -0.888 2.641
H -3.261 -0.121 -0.995
H 0.074 1.480 1.538
H -2.653 1.448 -1.512
H -1.877 -1.229 -2.754
H 2.564 2.087 -1.149
H -1.490 0.766 0.466
C -2.404 0.386 -1.432
H -0.862 -0.784 4.856
H -0.228 2.027 -1.161
C -0.867 0.564 -3.386
H 1.719 -1.906 0.780
H 1.816 1.487 1.730
C -0.928 -1.067 2.731
C -1.212 0.286 -0.474
N 1.171 0.822 -0.136
H -1.115 1.622 -3.524
C -0.294 -1.022 3.968
H 3.227 0.963 0.047
C 0.043 0.958 -1.059
C 1.066 -1.300 4.062
C 0.348 0.448 -2.469
H 1.555 -1.272 5.026
H -0.613 0.169 -4.370
H 2.688 0.351 -1.512
C 2.472 1.073 -0.730
C 1.176 -1.663 1.681
C -0.181 -1.374 1.599
C 1.797 -1.629 2.923
C -2.078 -0.158 -2.816
S -0.995 -1.441 0.031
H -2.941 -0.029 -3.470
C 1.010 1.683 1.024
H 1.160 1.039 -2.891
H 1.033 2.749 0.752
O -2.321 -1.937 0.283
H 0.677 -0.589 -2.416
O -0.139 -2.138 -0.887
H 2.850 -1.860 3.004

Structure: CN(C)[C@H]1CCCC[C@H]1S(=O)(=O)c1ccccc1